Heats of reaction, computed (gas phase, 298.15 K, ±0.019 to 0.05 eV)

{"reaction": "CSCCC(C)Cl → C=CCCSC + hydrogen chloride (Cl)", "type": "loss of hydrogen chloride", "reaction_enthalpy_ev": 0.808, "gibbs_energy_of_reaction_ev": 0.320, "log10_k": -5.4}
{"reaction": "CSCCC(C)Cl + chlorine (ClCl) → CSC(Cl)CC(C)Cl + hydrogen chloride (Cl)", "type": "chlorination of a saturated carbon", "reaction_enthalpy_ev": -1.312, "gibbs_energy_of_reaction_ev": -1.281, "log10_k": 21.7}
{"reaction": "COC=[N+]=[N-] + chlorine (ClCl) → [N-]=[N+]=COCCl + hydrogen chloride (Cl)", "type": "chlorination of a saturated carbon", "reaction_enthalpy_ev": -1.335, "gibbs_energy_of_reaction_ev": -1.300, "log10_k": 22.0}
{"reaction": "COC=[N+]=[N-] + water (O) → COCO + nitrogen (N#N)", "type": "exchange of diazo nitrogen for water", "reaction_enthalpy_ev": -3.084, "gibbs_energy_of_reaction_ev": -3.014, "log10_k": 50.9}
{"reaction": "CN(C)c1cnc(C2CC2)cn1 + chlorine (ClCl) → CN(C)c1ncc(C2CC2)nc1Cl + hydrogen chloride (Cl)", "type": "chlorination of the aromatic ring", "reaction_enthalpy_ev": -1.214, "gibbs_energy_of_reaction_ev": -1.159, "log10_k": 19.6}
{"reaction": "CN(C)c1cnc(C2CC2)cn1 + nitric acid (O[N+](=O)[O-]) → CN(C)c1cnc(C2CC2)c([N+](=O)[O-])n1 + water (O)", "type": "nitration of the aromatic ring with nitric acid", "reaction_enthalpy_ev": -1.169, "gibbs_energy_of_reaction_ev": -1.120, "log10_k": 18.9}
{"reaction": "CC(C)C(CN)NC(=O)c1ccccc1 + chlorine (ClCl) → CC(CCl)C(CN)NC(=O)c1ccccc1 + hydrogen chloride (Cl)", "type": "chlorination of a saturated carbon", "reaction_enthalpy_ev": -1.178, "gibbs_energy_of_reaction_ev": -1.143, "log10_k": 19.3}
{"reaction": "CC(C)C(CN)NC(=O)c1ccccc1 + chlorine (ClCl) → CC(C)(Cl)C(CN)NC(=O)c1ccccc1 + hydrogen chloride (Cl)", "type": "chlorination of a saturated carbon", "reaction_enthalpy_ev": -1.447, "gibbs_energy_of_reaction_ev": -1.380, "log10_k": 23.3}
{"reaction": "CCCOCNC(C)=O + chlorine (ClCl) → CC(=O)NCOCC(C)Cl + hydrogen chloride (Cl)", "type": "chlorination of a saturated carbon", "reaction_enthalpy_ev": -1.422, "gibbs_energy_of_reaction_ev": -1.396, "log10_k": 23.6}
{"reaction": "CCCOCNC(C)=O + chlorine (ClCl) → CC(=O)NCOCCCCl + hydrogen chloride (Cl)", "type": "chlorination of a saturated carbon", "reaction_enthalpy_ev": -1.369, "gibbs_energy_of_reaction_ev": -1.343, "log10_k": 22.7}
{"reaction": "CS(=O)(=O)c1ccc2ccc(C(F)(F)F)cc2n1 + nitric acid (O[N+](=O)[O-]) → CS(=O)(=O)c1ccc2cc([N+](=O)[O-])c(C(F)(F)F)cc2n1 + water (O)", "type": "nitration of the aromatic ring with nitric acid", "reaction_enthalpy_ev": -0.880, "gibbs_energy_of_reaction_ev": -0.802, "log10_k": 13.5}
{"reaction": "CS(=O)(=O)c1ccc2ccc(C(F)(F)F)cc2n1 + nitric acid (O[N+](=O)[O-]) → CS(=O)(=O)c1ccc2c([N+](=O)[O-])cc(C(F)(F)F)cc2n1 + water (O)", "type": "nitration of the aromatic ring with nitric acid", "reaction_enthalpy_ev": -1.022, "gibbs_energy_of_reaction_ev": -0.957, "log10_k": 16.2}